Calculated reaction energies (isolated molecules, 298.15 K, machine-learned potential, ±3 kJ/mol)

{"reaction": "C=CC([SiH3])OC=N + O = CC(O)C([SiH3])OC=N", "type": "addition of water to the C=C bond", "reaction_enthalpy_kj_per_mol": -58.1}
{"reaction": "C=CCC(C=C)OC=N + C=CC=C = C=CC(CC1CC=CCC1)OC=N", "type": "Diels-Alder reaction with 1,3-butadiene", "reaction_enthalpy_kj_per_mol": -165.0}
{"reaction": "C=CCOC=N + C = C=C + CCOC=N", "type": "exchange of groups with methane", "reaction_enthalpy_kj_per_mol": 25.1}
{"reaction": "C=CC(N)OCC=CC + Cl = CC=CCOC(N)CCCl", "type": "addition of hydrogen chloride to the C=C bond", "reaction_enthalpy_kj_per_mol": -65.3}
{"reaction": "C=CC(S)OCC=CC + Cl = C=CC(S)OCCC(C)Cl", "type": "addition of hydrogen chloride to the C=C bond", "reaction_enthalpy_kj_per_mol": -64.1}
{"reaction": "C=CCOC(C=C)C=C + Br = C=CCOC(C=C)C(C)Br", "type": "addition of hydrogen bromide to the C=C bond", "reaction_enthalpy_kj_per_mol": -82.2}
{"reaction": "C=CCOC(C=C)C=O + C=CC=C = C=CC(C=O)OCC1CC=CCC1", "type": "Diels-Alder reaction with 1,3-butadiene", "reaction_enthalpy_kj_per_mol": -171.9}
{"reaction": "C=CCOC(C=C)CC + ClCl = C=CCOC(Cl)(C=C)CC + Cl", "type": "chlorination of a saturated carbon", "reaction_enthalpy_kj_per_mol": -138.9}
{"reaction": "C=CCOC(C=C)CF + [H][H] = C=CCOC(CC)CF", "type": "hydrogenation of the C=C bond", "reaction_enthalpy_kj_per_mol": -128.5}
{"reaction": "C=CCOC(C=C)CO + Cl = C=CCOC(CO)CCCl", "type": "addition of hydrogen chloride to the C=C bond", "reaction_enthalpy_kj_per_mol": -58.8}
{"reaction": "C=CCOC(C=C)OC + C=CC=C = C=CCOC(OC)C1CC=CCC1", "type": "Diels-Alder reaction with 1,3-butadiene", "reaction_enthalpy_kj_per_mol": -173.1}
{"reaction": "C=CCOC(N)C=C + C=CC=C = C=CC(N)OCC1CC=CCC1", "type": "Diels-Alder reaction with 1,3-butadiene", "reaction_enthalpy_kj_per_mol": -171.0}